# Electron affinities of radicals (computed, gas phase, 298.15 K, machine-learned potential, ±0.5 kcal/mol)

radical	anion	electron affinity (kcal/mol)
[CH2]C(=O)NC1CCCC(C=C)C1	C=CC1CCCC(NC([CH2-])=O)C1	36.9
C=CC1CCCC([N]C(C)=O)C1	C=CC1CCCC([N-]C(C)=O)C1	63.8